# Tautomers (computed, isolated molecules, 298.15 K, from a machine-learned potential, ±0.017 eV)

| tautomer A | tautomer B | ΔH (A to B) (eV) | ΔG (A to B) (eV) | B at equilibrium (%) |
| --- | --- | --- | --- | --- |
| OC(O)=C1NCCS1 | O=C(O)C1NCCS1 | -1.030 | -1.025 | >99 |
| O=C(O)C=C1N=CSN1 | O=C(O)Cc1ncsn1 | -0.623 | -0.650 | >99 |
| OC(O)=Cc1ncsn1 | O=C(O)Cc1ncsn1 | -0.477 | -0.527 | >99 |
| OC(O)=Cn1cncn1 | O=C(O)Cn1cncn1 | -0.675 | -0.680 | >99 |
| O=C(O)C1C=CN=C1 | O=C(O)c1cc[nH]c1 | -1.025 | -1.011 | >99 |
| OC(O)=C1C=CN=C1 | O=C(O)c1cc[nH]c1 | -1.471 | -1.460 | >99 |